Electron affinities of radicals, calculated (isolated molecules, 298.15 K, machine-learned potential, ±0.02 eV)

| radical | anion | electron affinity (eV) |
| --- | --- | --- |
| CC(C)(C)CNC(=O)O[CH]C(N)=O | CC(C)(C)CNC(=O)O[CH-]C(N)=O | 1.439 |
| CC(C)(C)CNC(=O)O[CH]C#N | CC(C)(C)CNC(=O)O[CH-]C#N | 1.526 |
| CC(C)(C)CNC(=O)O[CH]C(=O)O | CC(C)(C)CNC(=O)O[CH-]C(=O)O | 2.109 |
| CC(C)(C)C[N]C(=O)OCC(C)(C)C | CC(C)(C)C[N-]C(=O)OCC(C)(C)C | 2.754 |
| CC(C)(C)CNC(=O)OCC([NH])=O | CC(C)(C)CNC(=O)OCC([NH-])=O | 3.004 |
| CC(C)(C)C[N]C(=O)OCC(F)(F)F | CC(C)(C)C[N-]C(=O)OCC(F)(F)F | 3.131 |
| CC(C)(C)C[N]C(=O)OCBr | CC(C)(C)C[N-]C(=O)OCBr | 3.204 |
| CC(C)(C)C[N]C(=O)OCC(N)=O | CC(C)(C)C[N-]C(=O)OCC(N)=O | 3.214 |
| CC(C)(C)C[N]C(=O)OCC#N | CC(C)(C)C[N-]C(=O)OCC#N | 3.260 |
| CC(C)(C)C[N]C(=O)OCC(=O)O | CC(C)(C)C[N-]C(=O)OCC(=O)O | 3.527 |
| CC(C)(C)CNC(=O)OCC([O])=O | CC(C)(C)CNC(=O)OCC(=O)[O-] | 3.890 |